## Computed enthalpies of isomers (isolated molecules, 298.15 K)

### C10H11FO (±0.2 kcal/mol)

isomer	enthalpy above the lowest of these (kcal/mol)
O/C(=C/Cc1ccccc1)CF	2.5
O/C(=C\Cc1ccccc1)CF	0.0

### C4H8N2O (±0.3 kcal/mol)

isomer	enthalpy above the lowest of these (kcal/mol)
C/N=N/C[C@H]1CO1	42.2
C=CC/C(N)=N/O	19.4
N[C@H]1N[C@@H]1[C@@H]1CO1	33.2
C/N=N/CC(C)=O	13.7
C=C[C@H](N)OC=N	0.0
NCCC(N)=C=O	9.5

### C14H12ClNO (±0.3 kcal/mol)

isomer	enthalpy above the lowest of these (kcal/mol)
Clc1ccc(CO/C=C\c2ccncc2)cc1	0.0
Clc1ccc(CO/C=C/c2ccncc2)cc1	0.0

### C6H10O (±0.3 kcal/mol)

isomer	enthalpy above the lowest of these (kcal/mol)
O=CC1CCCC1	0.0
CC(=O)C1CCC1	12.0
C=C[C@H]1CC[C@@H]1O	27.2
C=C[C@H]1CCCO1	17.7

### C8H10N2O2 (±0.2 kcal/mol)

isomer	enthalpy above the lowest of these (kcal/mol)
CO/C(Cc1ccncc1)=N/O	0.0
CO/C(Cc1ccncc1)=N\O	3.9

### C8H11NS (±0.2 kcal/mol)

isomer	enthalpy above the lowest of these (kcal/mol)
C=C[C@H](N)S/C=C\C#CC	0.0
C=C[C@H](N)S/C=C/C#CC	0.6

### C13H10 (±0.6 kcal/mol)

isomer	enthalpy above the lowest of these (kcal/mol)
CC#Cc1cccc2ccccc12	0.0
C#CCc1cccc2ccccc12	7.3

### C16H16BN3O3S (±0.3 kcal/mol)

isomer	enthalpy above the lowest of these (kcal/mol)
CSc1nc(B(O)O/C=C\COc2cccc3cccnc23)c[nH]1	0.0
CSc1nc(B(O)O/C=C/COc2cccc3cccnc23)c[nH]1	0.7